Bonds broken and formed, calculated (gas phase, 298.15 K, bond dissociation enthalpies in kJ/mol, ±2 kJ/mol)

CC(=O)Nc1cc(N(C)C)ccn1 + water (O) → CC(=O)NO + CN(C)c1ccncc1; broken N-C in CC(=O)Nc1cc(N(C)C)ccn1 467.7, O-H in water (O) 496.4; formed N-O in CC(=O)NO 294.1, C-H in CN(C)c1ccncc1 447.9; ΔH 964.1 - 742.0 = 222.1 kJ/mol

FC(F)c1ccon1 + methane (C) → Cc1cc(C(F)F)no1 + hydrogen ([H][H]); broken C-H in FC(F)c1ccon1 500.0, C-H in methane (C) 438.0; formed C-C in Cc1cc(C(F)F)no1 476.2, H-H in hydrogen ([H][H]) 435.4; ΔH 938.0 - 911.6 = 26.4 kJ/mol